# Computed molecules in contact (isolated molecules, best geometry found, against the relaxed molecules far apart, ±0.4 kJ/mol)

{"pair": "dimethylamine (CNC) with ethane (CC)", "interaction_energy_kj_per_mol": -7}
{"pair": "O=C(O)CNCl with acetylene (C#C)", "interaction_energy_kj_per_mol": -17}
{"pair": "pyridine (c1ccncc1) with toluene (Cc1ccccc1)", "interaction_energy_kj_per_mol": -17}
{"pair": "CCCN=C=O with hydrogen bromide (Br)", "interaction_energy_kj_per_mol": -19}
{"pair": "ClCCC1CC1 with benzonitrile (N#Cc1ccccc1)", "interaction_energy_kj_per_mol": -22}
{"pair": "N#CCBr with dimethyl ether (COC)", "interaction_energy_kj_per_mol": -25}
{"pair": "CN(C)C1C=C1 with chloroform (ClC(Cl)Cl)", "interaction_energy_kj_per_mol": -34}
{"pair": "N#CCC1C=C1 with acetamide (CC(N)=O)", "interaction_energy_kj_per_mol": -35}
{"pair": "CC(=O)OCF with uracil (O=c1cc[nH]c(=O)[nH]1)", "interaction_energy_kj_per_mol": -42}
{"pair": "C=CC(=C)O with uracil (O=c1cc[nH]c(=O)[nH]1)", "interaction_energy_kj_per_mol": -44}
{"pair": "CSCCC=O with 2-pyridone (O=c1cccc[nH]1)", "interaction_energy_kj_per_mol": -46}
{"pair": "C=NCC#N with 2-pyridone (O=c1cccc[nH]1)", "interaction_energy_kj_per_mol": -49}